Calculated electron affinities of radicals (isolated molecules, 298.15 K, machine-learned potential, ±0.02 eV):

| radical | anion | electron affinity (eV) |
| --- | --- | --- |
| [NH]c1cccc2cc(CO)[nH]c12 | [NH-]c1cccc2cc(CO)[nH]c12 | 1.699 |
| Nc1cccc2cc(C[O])[nH]c12 | Nc1cccc2cc(C[O-])[nH]c12 | 2.623 |
| Nc1cccc2c1[N]C(CO)=C2 | Nc1cccc2cc(CO)[n-]c12 | 2.610 |
| [NH]c1cccc2cc(Cl)[nH]c12 | [NH-]c1cccc2cc(Cl)[nH]c12 | 1.791 |
| Nc1cccc2c1[N]C(Cl)=C2 | Nc1cccc2cc(Cl)[n-]c12 | 2.624 |
| [NH]c1cccc2cc(F)[nH]c12 | [NH-]c1cccc2cc(F)[nH]c12 | 1.733 |
| Nc1cccc2c1[N]C(F)=C2 | Nc1cccc2cc(F)[n-]c12 | 2.533 |